**Fish of single atoms of Mg, Mg15, calculated**

Start (Å):
Mg 6.40 -0.06 -0.05
Mg 4.51 1.03 0.01
Mg 2.34 2.11 -0.03
Mg 0.40 2.95 0.01
Mg -1.50 2.00 -0.04
Mg -3.15 0.47 -0.03
Mg -4.77 -0.94 -0.00
Mg -6.39 -2.30 -0.08
Mg -6.35 -0.05 0.04
Mg -6.45 2.27 -0.05
Mg -4.77 1.12 -0.07
Mg -1.40 -2.04 -0.02
Mg 0.25 -2.98 -0.04
Mg 2.39 -1.97 0.04
Mg 4.36 -0.98 -0.08

Relaxed: Mg15
Energy released: 3615 kJ/mol, ±2%

Relaxed positions (Å):
Mg 2.38 0.20 2.18
Mg 0.64 2.50 1.28
Mg -0.58 -0.38 1.71
Mg 1.74 -0.12 -2.97
Mg 0.09 2.20 -1.92
Mg -0.95 -0.69 -1.75
Mg -3.10 0.91 2.86
Mg -3.76 -2.05 -1.21
Mg -4.77 0.37 0.36
Mg -2.10 1.89 0.14
Mg -3.47 0.79 -2.35
Mg -3.48 -1.92 1.89
Mg -1.14 -2.90 0.20
Mg 1.64 -1.52 -0.24
Mg 2.72 1.36 -0.58

Heated to 2200 K, 1.5 ps at each temperature: 2 Mg4 and 7 Mg

* * *

**House of single atoms of Br and K, K8Br8**

Start (Å):
Br (-6.06, -0.06, -0.06); K (-3.26, -0.01, -0.08); Br (-0.37, 0.01, 0.07); K (2.33, 0.05, -0.05); Br (5.40, 0.02, 0.01); K (6.07, 2.00, 0.13); Br (6.09, 4.90, 0.00); K (6.14, 7.83, 0.09); Br (4.30, 9.88, 0.03); K (2.24, 11.87, -0.01); Br (0.29, 13.89, 0.02); K (-1.75, 12.45, 0.06); Br (-3.83, 10.44, 0.04); K (-5.78, 8.42, 0.01); Br (-6.12, 5.71, -0.08); K (-6.07, 2.89, 0.04)

Relaxed: K8Br8
Energy released: 133 kcal/mol, ±2%

Heated to 2200 K, 1.5 ps at each temperature: K7Br7 and KBr

* * *

**Star of single atoms of H and N, H11N9**

Start (Å):
H -0.26 2.48 -0.01
H -0.57 1.51 -0.01
N -0.91 0.58 0.02
N -1.21 -0.30 0.08
H -1.43 -1.20 0.03
H -1.72 -2.19 -0.01
N -0.80 -1.89 -0.00
N -0.14 -1.35 0.01
N 0.68 -0.84 0.02
H 1.38 -0.21 -0.05
H 2.28 0.36 0.06
H 2.95 0.79 0.05
N 1.46 1.06 -0.00
H 0.42 0.99 0.01
N -1.46 1.17 0.11
N -2.44 0.95 0.06
H -2.18 0.42 0.04
H 0.92 -1.91 -0.07
N 1.53 -2.45 -0.02
H 1.48 -1.27 -0.03

Relaxed: H4N7, H3N, H2N and H2
Energy released: 2765 kcal/mol, ±2%

Relaxed positions (Å):
H (0.14, 4.22, -0.25); H (-0.39, 3.70, -0.22); N (-1.10, 0.63, 0.21); N (-1.46, -0.63, -0.07); H (-2.06, -0.75, -0.89); H (-1.72, -2.79, -0.45); N (-0.71, -2.77, -0.47); N (-0.34, -1.58, -0.17); N (0.83, -1.21, 0.06); H (0.89, -0.19, 0.19); H (2.92, 1.40, 0.93); H (2.21, 2.08, -0.37); N (2.03, 1.55, 0.48); H (1.49, 2.16, 1.08); N (-2.10, 1.49, 0.09); N (-3.31, 1.14, 0.22); H (-3.36, 0.19, 0.61); H (1.28, -4.28, -0.44); N (2.28, -4.32, -0.25); H (2.48, -3.34, -0.03)

Heated to 2200 K, 1.5 ps at each temperature: H4N4, H2N2, H3N (ammonia), H2 (hydrogen) and N2 (nitrogen)

* * *

**Tree of single atoms of Cl, Na and O, Na2Cl6O4**

Start (Å):
Cl 0.19 0.04 0.02
Cl -0.03 1.83 0.14
Cl -0.05 3.87 -0.03
Cl -0.04 5.75 0.02
Cl -0.03 7.72 -0.05
Cl 0.03 9.62 -0.07
O -4.16 4.04 0.02
O -1.98 3.38 -0.02
O 2.15 3.53 0.04
O 4.14 3.98 0.16
Na -2.73 7.50 -0.01
Na 2.86 7.49 -0.04

Relaxed: Na2Cl4O4 and Cl2
Energy released: 440 kcal/mol, ±2%

Heated to 2200 K, 1.5 ps at each temperature: 2 Cl2 (chlorine), 2 NaCl and 2 O2